Conformers, computed (gas phase, atoms numbered as in the SMILES, hydrogens last, machine-learned potential, ±0.1 kcal/mol)

CC(=O)[C@]1([C@H](O)c2cnno2)CCCOC1

conformer	shape	relative energy (kcal/mol)
1	C1-C2-C4-C5 -104°; C2-C4-C5-O6 -68°; C4-C5-O6-H21 39°; C4-C5-C7-C8 99°; C2 on C4 axial; C5 on C4 equatorial; hydrogen bond O6-H···O3 1.97 Å	0.00
2	C1-C2-C4-C5 109°; C2-C4-C5-O6 66°; C4-C5-O6-H21 -38°; C4-C5-C7-C8 112°; C2 on C4 axial; C5 on C4 equatorial; hydrogen bond O6-H···O3 1.94 Å	0.26
3	C1-C2-C4-C5 164°; C2-C4-C5-O6 58°; C4-C5-O6-H21 -56°; C4-C5-C7-C8 87°; C2 on C4 equatorial; C5 on C4 axial; hydrogen bond O6-H···O3 1.92 Å	0.37
4	C1-C2-C4-C5 158°; C2-C4-C5-O6 62°; C4-C5-O6-H21 -54°; C4-C5-C7-C8 94°; C2 on C4 axial; C5 on C4 equatorial; hydrogen bond O6-H···O3 1.90 Å	1.06
5	C1-C2-C4-C5 140°; C2-C4-C5-O6 67°; C4-C5-O6-H21 -52°; C4-C5-C7-C8 -176°; C2 on C4 axial; C5 on C4 equatorial; hydrogen bond O6-H···O3 1.92 Å	1.88

CC(=O)[C@]1([C@@H](O)c2cnno2)CCCOC1

conformer	shape	relative energy (kcal/mol)
1	C1-C2-C4-C5 -111°; C2-C4-C5-O6 -67°; C4-C5-O6-H21 38°; C4-C5-C7-C8 -114°; C2 on C4 axial; C5 on C4 equatorial; hydrogen bond O6-H···O3 1.96 Å	0.00
2	C1-C2-C4-C5 -107°; C2-C4-C5-O6 61°; C4-C5-O6-H21 -165°; C4-C5-C7-C8 -98°; C2 on C4 axial; C5 on C4 equatorial	2.23
3	C1-C2-C4-C5 -43°; C2-C4-C5-O6 170°; C4-C5-O6-H21 -32°; C4-C5-C7-C8 -120°; C2 on C4 equatorial; C5 on C4 axial; hydrogen bond O6-H···O15 1.86 Å	2.89
4	C1-C2-C4-C5 -105°; C2-C4-C5-O6 64°; C4-C5-O6-H21 -173°; C4-C5-C7-C8 110°; C2 on C4 axial; C5 on C4 equatorial	2.94
5	C1-C2-C4-C5 -75°; C2-C4-C5-O6 176°; C4-C5-O6-H21 174°; C4-C5-C7-C8 11°; C2 on C4 axial; C5 on C4 equatorial	3.74

CC(=O)[C@]1(C)[C@H](NC(C)C)C[C@@H]2C[C@@H]21

conformer	shape	relative energy (kcal/mol)
1	C1-C2-C4-C5 -101°; C4-C6-N7-C8 -179°; C6-N7-C8-C9 -173°; hydrogen bond N7-H···O3 2.15 Å	0.00
2	C1-C2-C4-C5 -44°; C4-C6-N7-C8 165°; C6-N7-C8-C9 162°; hydrogen bond N7-H···O3 2.17 Å	1.01
3	C1-C2-C4-C5 54°; C4-C6-N7-C8 164°; C6-N7-C8-C9 159°	1.68
4	C1-C2-C4-C5 -32°; C4-C6-N7-C8 56°; C6-N7-C8-C9 -171°; hydrogen bond N7-H···O3 2.22 Å	1.93
5	C1-C2-C4-C5 55°; C4-C6-N7-C8 161°; C6-N7-C8-C9 -72°	3.06

CC(=O)[C@]1(C)C[C@@H](F)C[C@H](C#N)O1

conformer	shape	relative energy (kcal/mol)
1	C1-C2-C4-C5 -67°; C2 on C4 axial; C5 on C4 equatorial; F8 on C7 equatorial; C11 on C10 axial	0.00
2	C1-C2-C4-C5 -96°; C2 on C4 equatorial; C5 on C4 axial; F8 on C7 axial; C11 on C10 equatorial	0.27
3	C1-C2-C4-C5 -83°	3.15
4	C1-C2-C4-C5 93°; C2 on C4 axial; C5 on C4 equatorial; F8 on C7 equatorial; C11 on C10 axial	4.49
5	C1-C2-C4-C5 -98°	4.59

CC(=O)[C@]1(C)C[C@@H](F)C[C@@H](C#N)O1

conformer	shape	relative energy (kcal/mol)
1	C1-C2-C4-C5 -66°; C2 on C4 axial; C5 on C4 equatorial; F8 on C7 equatorial; C11 on C10 equatorial	0.00
2	C1-C2-C4-C5 73°; C2 on C4 axial; C5 on C4 equatorial; F8 on C7 equatorial; C11 on C10 equatorial	1.53
3	C1-C2-C4-C5 -90°; C2 on C4 equatorial; C5 on C4 axial; F8 on C7 axial; C11 on C10 axial	2.43
4	C1-C2-C4-C5 -63°	4.29
5	C1-C2-C4-C5 -71°	4.34

CC(=O)[C@]1(C)C[C@]2(CSc3nnno3)N[C@@]23CCO[C@H]31

conformer	shape	relative energy (kcal/mol)
1	C1-C2-C4-C5 30°; C6-C7-C8-S9 -72°; C7-C8-S9-C10 94°; C8-S9-C10-N11 3°; hydrogen bond N15-H···O3 2.08 Å	0.00
2	C1-C2-C4-C5 -81°; C6-C7-C8-S9 -68°; C7-C8-S9-C10 -87°; C8-S9-C10-N11 -2°; hydrogen bond N15-H···N11 2.26 Å	2.10
3	C1-C2-C4-C5 -31°; C6-C7-C8-S9 -77°; C7-C8-S9-C10 -79°; C8-S9-C10-N11 149°; hydrogen bond N15-H···O3 2.10 Å	2.85
4	C1-C2-C4-C5 -166°; C6-C7-C8-S9 -66°; C7-C8-S9-C10 -85°; C8-S9-C10-N11 -2°; hydrogen bond N15-H···N11 2.26 Å	2.88
5	C1-C2-C4-C5 -78°; C6-C7-C8-S9 -71°; C7-C8-S9-C10 178°; C8-S9-C10-N11 1°	3.97